## Isomers of C8H15N, calculated (isolated molecules, 298.15 K, from a machine-learned potential, ±1.7 kJ/mol)

{"isomer": "C=CCC[C@H](N)CC=C", "relative_enthalpy_kj_per_mol": 0}
{"isomer": "CC/C(=N\\C)C1CCC1", "relative_enthalpy_kj_per_mol": 6}
{"isomer": "CC/C(CC1CC1)=N/C", "relative_enthalpy_kj_per_mol": 15}